Electron affinities of radicals, computed (isolated molecules, 298.15 K, machine-learned potential, ±0.02 eV):

radical	anion	electron affinity (eV)
CC[CH]C(=O)OCF	CC[CH-]C(=O)OCF	1.967
CS(=O)(=O)[CH]OCN	CS(=O)(=O)[CH-]OCN	1.989
O=C1OC(F)C[C]1Cl	O=C1OC(F)C[C-]1Cl	2.281
[CH2]S(=O)(=O)COCN	[CH2-]S(=O)(=O)COCN	2.333
O=S(=O)([CH]S)NCCl	O=S(=O)([CH-]S)NCCl	2.371
O=S(=O)(C[S])NCCl	O=S(=O)(C[S-])NCCl	3.121
[O]B(O)CN=C=O	O=C=NCB([O-])O	3.561